Conformers, computed (isolated molecules, atoms numbered as in the SMILES, hydrogens last, from a machine-learned potential, ±0.1 kcal/mol)

CP(C)C(=O)CCC(=O)S(C)(=O)=O

{"conformer": "1", "shape": "C1-P2-C4-O5 22°; P2-C4-C6-C7 162°; C4-C6-C7-C8 -65°; C6-C7-C8-O9 1°; C7-C8-S10-C11 -172°", "delta_e_kcal_per_mol": 0.00}
{"conformer": "2", "shape": "C1-P2-C4-O5 29°; P2-C4-C6-C7 -164°; C4-C6-C7-C8 -58°; C6-C7-C8-O9 -44°; C7-C8-S10-C11 -141°", "delta_e_kcal_per_mol": 0.43}
{"conformer": "3", "shape": "C1-P2-C4-O5 25°; P2-C4-C6-C7 173°; C4-C6-C7-C8 58°; C6-C7-C8-O9 45°; C7-C8-S10-C11 143°", "delta_e_kcal_per_mol": 0.87}
{"conformer": "4", "shape": "C1-P2-C4-O5 19°; P2-C4-C6-C7 169°; C4-C6-C7-C8 57°; C6-C7-C8-O9 48°; C7-C8-S10-C11 144°", "delta_e_kcal_per_mol": 0.88}
{"conformer": "5", "shape": "C1-P2-C4-O5 -133°; P2-C4-C6-C7 168°; C4-C6-C7-C8 180°; C6-C7-C8-O9 3°; C7-C8-S10-C11 -177°", "delta_e_kcal_per_mol": 1.35}

CCc1cccc(CN[C@@H]2OCC[C@@H](OC(F)(F)F)N2CC)c1

{"conformer": "1", "shape": "C1-C2-C3-C4 104°; C6-C7-C8-N9 -76°; C7-C8-N9-C10 -90°; C8-N9-C10-O11 57°; C13-C14-O15-C16 -107°; N9 on C10 equatorial; O15 on C14 axial; C21 on N20 equatorial", "delta_e_kcal_per_mol": 0.00}
{"conformer": "2", "shape": "C1-C2-C3-C4 90°; C6-C7-C8-N9 67°; C7-C8-N9-C10 54°; C8-N9-C10-O11 -175°; C13-C14-O15-C16 -145°; N9 on C10 axial; O15 on C14 equatorial; C21 on N20 axial", "delta_e_kcal_per_mol": 0.27}
{"conformer": "3", "shape": "C1-C2-C3-C4 88°; C6-C7-C8-N9 114°; C7-C8-N9-C10 -176°; C8-N9-C10-O11 -68°; C13-C14-O15-C16 -178°; N9 on C10 equatorial; O15 on C14 axial; C21 on N20 axial", "delta_e_kcal_per_mol": 2.27}
{"conformer": "4", "shape": "C1-C2-C3-C4 -85°; C6-C7-C8-N9 101°; C7-C8-N9-C10 -61°; C8-N9-C10-O11 -72°; C13-C14-O15-C16 -110°", "delta_e_kcal_per_mol": 2.88}
{"conformer": "5", "shape": "C1-C2-C3-C4 -163°; C6-C7-C8-N9 -31°; C7-C8-N9-C10 -179°; C8-N9-C10-O11 -70°; C13-C14-O15-C16 -105°", "delta_e_kcal_per_mol": 3.24}

CCc1cccc(CN[C@@H]2OCC[C@H](OC(F)(F)F)N2CC)c1

{"conformer": "1", "shape": "C1-C2-C3-C4 99°; C6-C7-C8-N9 81°; C7-C8-N9-C10 54°; C8-N9-C10-O11 -167°; C13-C14-O15-C16 143°; N9 on C10 equatorial; O15 on C14 equatorial; C21 on N20 axial", "delta_e_kcal_per_mol": 0.00}
{"conformer": "2", "shape": "C1-C2-C3-C4 93°; C6-C7-C8-N9 66°; C7-C8-N9-C10 61°; C8-N9-C10-O11 -176°; C13-C14-O15-C16 167°; N9 on C10 equatorial; O15 on C14 equatorial; C21 on N20 axial", "delta_e_kcal_per_mol": 1.65}
{"conformer": "3", "shape": "C1-C2-C3-C4 91°; C6-C7-C8-N9 -70°; C7-C8-N9-C10 -177°; C8-N9-C10-O11 51°; C13-C14-O15-C16 98°", "delta_e_kcal_per_mol": 2.08}
{"conformer": "4", "shape": "C1-C2-C3-C4 82°; C6-C7-C8-N9 125°; C7-C8-N9-C10 167°; C8-N9-C10-O11 51°; C13-C14-O15-C16 105°", "delta_e_kcal_per_mol": 2.59}
{"conformer": "5", "shape": "C1-C2-C3-C4 -85°; C6-C7-C8-N9 -60°; C7-C8-N9-C10 169°; C8-N9-C10-O11 51°; C13-C14-O15-C16 110°", "delta_e_kcal_per_mol": 2.75}